## Reaction energies, calculated (gas phase, 298.15 K, machine-learned potential, ±4 kJ/mol)

reaction: type, heat of reaction (kJ/mol)
- O=C(CC(=O)C1CCC1)B(O)O + O → O=C(CC(O)(O)C1CCC1)B(O)O: hydration of the carbonyl group, -26.1
- O=C(CC(=O)[N+](=O)[O-])[N+](=O)[O-] + C → CCC(=O)[N+](=O)[O-] + O=C[N+](=O)[O-]: exchange of groups with methane, 21.1
- O=C(CC(=O)[N+](=O)[O-])c1ccc(F)cc1 + ClCl → O=C(CC(=O)[N+](=O)[O-])c1ccc(F)c(Cl)c1 + Cl: chlorination of the aromatic ring, -107.8
- O=C(CC(=O)c1ccc(C(F)(F)F)cc1)B(O)O + NO → O=C(CC(=NO)B(O)O)c1ccc(C(F)(F)F)cc1 + O: oxime formation, -74.6
- O=C(CC(=O)c1ccccc1)c1ccccc1 + O[N+](=O)[O-] → O=C(CC(=O)c1cccc([N+](=O)[O-])c1)c1ccccc1 + O: nitration of the aromatic ring with nitric acid, -122.3
- O=C(CC(=O)c1ccco1)c1ccc(Cl)cc1 + NO → O=C(CC(=NO)c1ccco1)c1ccc(Cl)cc1 + O: oxime formation, -45.2